## Isomers (computed, isolated molecules, 298.15 K)

### C5H13PSi (±0.7 kJ/mol)

{"isomer": "C[Si](C)(C)/C=C/P", "relative_enthalpy_kj_per_mol": 0}
{"isomer": "C[Si](C)(C)/C=C\\P", "relative_enthalpy_kj_per_mol": 7}

### C15H29N (±1.1 kJ/mol)

{"isomer": "CN[C@]12CC[C@H]1CCCCC[C@@H]2C(C)(C)C", "relative_enthalpy_kj_per_mol": 0}
{"isomer": "CN[C@]12CC[C@@H]1CCCCC[C@@H]2C(C)(C)C", "relative_enthalpy_kj_per_mol": 1}
{"isomer": "CN[C@]12CC[C@@H]1CCCCC[C@H]2C(C)(C)C", "relative_enthalpy_kj_per_mol": 3}
{"isomer": "CN[C@]12CC[C@H]1CCCCC[C@H]2C(C)(C)C", "relative_enthalpy_kj_per_mol": 5}

### C16H27Cl2NOP2S (±1.4 kJ/mol)

{"isomer": "CSC[P@](C)c1cc(N(C)[C@H](C)Cl)cc(C[C@H](O)P(C)C)c1Cl", "relative_enthalpy_kj_per_mol": 0}
{"isomer": "CSC[P@](C)c1cc(N(C)[C@@H](C)Cl)cc(C[C@H](O)P(C)C)c1Cl", "relative_enthalpy_kj_per_mol": 0}
{"isomer": "CSC[P@](C)c1cc(N(C)[C@H](C)Cl)cc(C[C@@H](O)P(C)C)c1Cl", "relative_enthalpy_kj_per_mol": 6}
{"isomer": "CSC[P@](C)c1cc(N(C)[C@@H](C)Cl)cc(C[C@@H](O)P(C)C)c1Cl", "relative_enthalpy_kj_per_mol": 12}

### C11H16N2 (±1 kJ/mol)

{"isomer": "CN(C)[N@]1C[C@H]1Cc1ccccc1", "relative_enthalpy_kj_per_mol": 0}
{"isomer": "CN(C)[N@]1C[C@@H]1Cc1ccccc1", "relative_enthalpy_kj_per_mol": 0}

### C10H15N5O4S (±1.3 kJ/mol)

{"isomer": "COc1nccc(NS(=O)(=O)[C@H]2CN[C@@H]2NC(C)=O)n1", "relative_enthalpy_kj_per_mol": 0}
{"isomer": "COc1nccc(NS(=O)(=O)[C@H]2CN[C@H]2NC(C)=O)n1", "relative_enthalpy_kj_per_mol": 20}

### C7H9ClOSSi (±2 kJ/mol)

{"isomer": "S[SiH2]OCc1ccc(Cl)cc1", "relative_enthalpy_kj_per_mol": 0}
{"isomer": "SCO[SiH2]c1ccc(Cl)cc1", "relative_enthalpy_kj_per_mol": 82}

### C7H14N2O (±0.8 kJ/mol)

{"isomer": "C=C[C@H](CN)N/C=C\\OC", "relative_enthalpy_kj_per_mol": 0}
{"isomer": "C=C[C@H](CN)N/C=C/OC", "relative_enthalpy_kj_per_mol": 6}

### C10H12N2 (±2 kJ/mol)

{"isomer": "C#Cc1ncc(C(C)(C)C)cn1", "relative_enthalpy_kj_per_mol": 0}
{"isomer": "NCC1=C[C@H]1c1ccc(N)cc1", "relative_enthalpy_kj_per_mol": 50}
{"isomer": "C#C[C@H]1CC[C@@H]2CN(C#N)[C@@H]2C1", "relative_enthalpy_kj_per_mol": 108}